Conformers (calculated, gas phase, atoms numbered as in the SMILES, hydrogens last, from a machine-learned potential, ±0.1 kcal/mol):

**Oc1cccc(Cl)c1SC1CCCCC1**

conformer: shape | energy above the lowest (kcal/mol)
1: H16-O1-C2-C3 180°; C6-C8-S9-C10 -76°; C8-S9-C10-C11 -63°; S9 on C10 equatorial | 0.00
2: H16-O1-C2-C3 -173°; C6-C8-S9-C10 -98°; C8-S9-C10-C11 67°; S9 on C10 equatorial | 0.81
3: H16-O1-C2-C3 -176°; C6-C8-S9-C10 -93°; C8-S9-C10-C11 -63°; S9 on C10 equatorial | 1.08
4: H16-O1-C2-C3 180°; C6-C8-S9-C10 77°; C8-S9-C10-C11 64° | 5.55

**COC(=O)c1ccc2ncccc2c1**

1: C1-O2-C3-O4 0°; O2-C3-C5-C6 179° | 0.00
2: C1-O2-C3-O4 0°; O2-C3-C5-C6 -1° | 0.02

**O=C(O)c1ccc(S)[nH]1**

1: O1-C2-O3-H10 0°; O1-C2-C4-C5 180°; C6-C7-S8-H13 -96° | 0.00
2: O1-C2-O3-H10 0°; O1-C2-C4-C5 -180°; C6-C7-S8-H13 -2° | 1.99
3: O1-C2-O3-H10 0°; O1-C2-C4-C5 0°; C6-C7-S8-H13 -3° | 3.25
4: O1-C2-O3-H10 0°; O1-C2-C4-C5 0°; C6-C7-S8-H13 -180° | 3.90
5: O1-C2-O3-H10 180°; O1-C2-C4-C5 180°; C6-C7-S8-H13 -1° | 6.46